Tautomers, calculated (gas phase, 298.15 K, ±0.6 kcal/mol)

tautomer A: tautomer B | ΔH (A to B) (kcal/mol) | ΔG (A to B) (kcal/mol)
- C=Cc1cccc(C(O)=NCCC)c1: C=Cc1cccc(C(=O)NCCC)c1 | -13.4 | -13.6
- C=Cc1cccc(C(O)=NCCO)c1: C=Cc1cccc(C(=O)NCCO)c1 | -12.1 | -12.3
- C=Cc1cccc(C(O)=NCCl)c1: C=Cc1cccc(C(=O)NCCl)c1 | -11.8 | -12.1
- C=Cc1cccc(C(O)=NCN)c1: C=Cc1cccc(C(=O)NCN)c1 | -10.8 | -11.4